Distorted molecules, computed positions (Å) and forces (eV/Å, ±0.009). Atoms in the order of the SMILES, hydrogens last

## CC(=O)c1cccc(O)c1

Energy above the relaxed shape: 9.965 eV

atom x y z Fx Fy Fz
C1 -2.773 1.001 -0.373 5.721 10.239 4.908
C2 -1.523 0.827 0.838 1.941 -13.138 -24.620
O3 -1.765 1.424 1.632 -3.974 14.302 22.385
C4 -0.303 0.204 0.257 1.761 -0.406 -1.980
C5 -0.173 -0.278 -1.213 15.892 -4.951 15.425
C6 1.061 -0.940 -1.527 -4.576 6.738 14.810
C7 2.056 -1.123 -0.523 -3.889 1.073 -1.068
C8 1.769 -0.721 0.776 2.851 1.772 0.448
O9 2.798 -0.912 1.637 0.675 0.566 3.856
C10 0.788 0.188 1.149 -1.189 -3.797 -7.200
H11 -3.127 0.357 -0.912 -3.967 -7.428 -5.635
H12 -3.540 1.665 0.216 1.355 -1.345 -1.463
H13 -2.109 1.814 -1.272 -2.108 -2.145 2.743
H14 -0.809 -0.031 -1.683 -14.659 4.964 -11.659
H15 1.233 -1.282 -2.300 2.787 -5.441 -13.745
H16 2.939 -1.396 -0.979 2.159 -1.132 0.398
H17 2.665 -0.478 2.599 0.044 -1.436 -3.625
H18 0.592 0.333 2.077 -0.823 1.564 6.021

Bond to hydrogen, length, relaxed length, force on H away from its neighbour:
C1–H11 0.911 1.090 10.122
C1–H12 1.173 1.085 -2.382
C1–H13 1.382 1.090 -4.059
C5–H14 0.828 1.079 19.347
C6–H15 0.863 1.081 15.030
C7–H16 1.031 1.080 1.974
O9–H17 1.064 0.959 -3.870
C10–H18 0.959 1.083 6.228

## CC#C[C@@H]1C=N1

Energy above the relaxed shape: 3.908 eV

atom x y z Fx Fy Fz
C1 2.370 -0.089 -0.570 -7.672 -5.550 -6.424
C2 0.757 -0.169 -0.454 23.534 0.139 -2.842
C3 -0.305 -0.111 -0.316 -23.011 1.149 3.854
C4 -1.869 0.048 0.019 5.612 -1.482 -4.066
C5 -2.230 0.212 1.328 -0.245 12.905 4.357
N6 -2.425 -0.904 1.120 -1.586 -9.323 -1.967
H7 2.660 -0.482 -1.641 -0.699 0.946 1.843
H8 2.694 -0.807 0.005 1.864 -3.587 3.346
H9 2.818 0.720 -0.430 2.960 7.178 1.390
H10 -2.304 0.255 -0.957 -1.176 -0.107 0.879
H11 -2.431 1.144 1.989 0.419 -2.268 -0.371

Bond to hydrogen, length, relaxed length, force on H away from its neighbour:
C1–H7 1.177 1.088 -2.165
C1–H8 0.975 1.088 5.233
C1–H9 0.935 1.088 7.835
C4–H10 1.088 1.081 -0.339
C5–H11 1.160 1.078 -2.106

## COC[C@H]1C=C[C@H](SC)C=C1

Energy above the relaxed shape: 0.792 eV

atom x y z Fx Fy Fz
C1 0.547 3.974 -0.670 -0.016 0.020 -0.012
O2 0.516 2.745 0.016 -0.001 -0.012 0.006
C3 0.568 1.655 -0.874 0.005 -0.005 -0.036
C4 0.486 0.362 -0.071 -0.012 0.026 0.040
C5 -0.824 0.268 0.652 0.007 0.005 0.039
C6 -1.638 -0.786 0.572 0.008 0.039 -0.109
C7 -1.303 -2.021 -0.196 0.690 0.110 0.618
S8 -0.946 -3.388 1.052 -6.698 -2.852 -4.561
C9 0.287 -2.896 1.914 4.866 2.638 2.957
C10 -0.085 -1.868 -1.045 -0.025 0.102 -0.057
C11 0.729 -0.814 -0.967 0.039 -0.052 -0.020
H12 -0.305 4.068 -1.350 0.006 -0.003 0.007
H13 0.500 4.763 0.074 -0.001 0.002 0.006
H14 1.469 4.080 -1.249 0.011 -0.004 -0.007
H15 -0.266 1.701 -1.587 0.005 0.005 0.011
H16 1.504 1.679 -1.448 -0.002 0.007 0.006
H17 1.294 0.420 0.671 -0.013 0.001 -0.019
H18 -1.107 1.128 1.246 0.009 -0.005 0.006
H19 -2.573 -0.796 1.117 -0.016 0.007 0.002
H20 -2.154 -2.330 -0.809 0.094 -0.418 0.367
H21 0.048 -1.972 2.438 0.424 0.171 0.334
H22 1.165 -2.751 1.287 0.468 0.152 0.293
H23 0.488 -3.680 2.639 0.162 0.064 0.115
H24 0.149 -2.690 -1.710 -0.003 0.005 -0.003
H25 1.618 -0.782 -1.588 -0.006 -0.001 0.016

Bond to hydrogen, length, relaxed length, force on H away from its neighbour:
C1–H12 1.094 1.094 -0.009
C1–H13 1.085 1.085 0.006
C1–H14 1.094 1.094 0.013
C3–H15 1.098 1.098 -0.011
C3–H16 1.098 1.098 -0.005
C4–H17 1.099 1.099 -0.022
C5–H18 1.083 1.083 -0.003
C6–H19 1.082 1.082 0.015
C7–H20 1.093 1.093 -0.161
C9–H21 1.089 1.089 0.213
C9–H22 1.089 1.089 0.229
C9–H23 1.087 1.087 0.061
C10–H24 1.083 1.083 -0.003
C11–H25 1.085 1.085 -0.014

## COCC/C=C/C(F)(F)F

Energy above the relaxed shape: 0.884 eV

atom x y z Fx Fy Fz
C1 -0.870 -0.529 3.028 1.900 -2.175 0.122
O2 -0.261 -0.846 1.771 -1.766 -2.359 0.973
C3 0.716 -0.007 1.416 0.330 4.215 0.896
C4 1.227 -0.299 0.083 -0.032 -2.210 -2.492
C5 0.159 -0.261 -1.050 3.248 0.483 3.284
C6 0.276 0.528 -2.061 -0.481 0.938 -3.047
C7 -0.815 0.546 -3.124 1.992 2.346 0.078
F8 -1.315 1.771 -3.271 0.143 1.795 0.132
F9 -0.364 0.240 -4.330 0.764 -0.765 -0.772
F10 -1.839 -0.151 -2.877 -2.287 -2.955 1.022
H11 -0.038 -0.548 3.810 -1.267 0.478 -0.704
H12 -1.572 -1.346 3.255 0.288 0.390 -0.130
H13 -1.387 0.377 2.912 -0.532 1.439 0.353
H14 1.565 0.074 2.147 -0.599 -0.269 -0.298
H15 0.233 1.044 1.367 0.929 -0.865 0.194
H16 2.079 0.285 -0.173 0.391 1.054 -0.147
H17 1.686 -1.308 0.085 -0.511 0.083 0.070
H18 -0.671 -0.820 -0.877 -2.267 -1.563 0.277
H19 1.147 1.136 -2.297 -0.243 -0.060 0.187

Bond to hydrogen, length, relaxed length, force on H away from its neighbour:
C1–H11 1.142 1.093 -1.413
C1–H12 1.101 1.085 -0.500
C1–H13 1.050 1.094 1.465
C3–H14 1.123 1.096 -0.666
C3–H15 1.158 1.097 -1.181
C4–H16 1.064 1.090 0.927
C4–H17 1.108 1.092 -0.287
C5–H18 1.016 1.083 2.760
C6–H19 1.088 1.082 -0.269

## CC[C@@H]1C=CCOO1

Energy above the relaxed shape: 0.228 eV

atom x y z Fx Fy Fz
C1 -1.957 -0.002 1.871 2.869 1.432 -0.572
C2 -1.524 0.074 0.376 -1.542 0.068 0.855
C3 -0.093 0.448 0.161 -0.029 0.206 -0.583
C4 0.224 0.517 -1.312 -0.705 0.894 0.535
C5 1.342 0.010 -1.775 1.261 -0.938 -1.224
C6 2.336 -0.656 -0.857 -0.480 -0.501 -0.507
O7 2.040 -0.235 0.441 1.401 0.388 1.098
O8 0.699 -0.568 0.749 -0.669 -0.300 0.049
H9 -1.783 1.002 2.328 -0.327 -0.687 -0.217
H10 -1.284 -0.687 2.393 -0.334 -0.042 -0.002
H11 -2.953 -0.279 1.975 -1.666 -0.508 0.203
H12 -1.715 -0.885 -0.081 0.033 -0.412 -0.267
H13 -2.192 0.791 -0.145 0.542 -0.212 0.183
H14 0.111 1.408 0.645 0.145 0.028 0.053
H15 -0.465 1.058 -1.956 0.063 -0.150 0.099
H16 1.579 0.029 -2.842 -0.129 0.017 0.297
H17 2.299 -1.778 -0.914 0.094 0.915 -0.130
H18 3.368 -0.302 -1.045 -0.527 -0.201 0.132

Bond to hydrogen, length, relaxed length, force on H away from its neighbour:
C1–H9 1.117 1.090 -0.757
C1–H10 1.093 1.087 -0.180
C1–H11 1.039 1.089 1.753
C2–H12 1.079 1.091 0.473
C2–H13 1.110 1.092 -0.549
C3–H14 1.094 1.097 0.075
C4–H15 1.087 1.081 -0.173
C5–H16 1.093 1.082 -0.318
C6–H17 1.124 1.094 -0.910
C6–H18 1.107 1.092 -0.578

## O=C[C@@H]1CCC[C@H](O[N+](=O)[O-])C1

Energy above the relaxed shape: 8.941 eV

atom x y z Fx Fy Fz
O1 0.582 -3.739 0.341 -1.911 7.104 -0.195
C2 0.564 -2.402 0.680 7.755 -11.158 6.224
C3 -0.178 -1.242 0.625 1.339 0.934 0.681
C4 -1.141 -1.643 -0.325 -1.964 4.355 -8.479
C5 -1.752 -0.214 -0.739 -5.876 0.298 -2.424
C6 -0.920 1.044 -1.215 9.621 -16.029 4.962
C7 0.094 0.951 0.006 -2.619 10.794 1.056
O8 0.956 2.225 -0.425 1.652 0.914 -1.909
N9 1.765 2.893 0.533 0.605 -1.054 0.585
O10 2.722 3.649 0.199 -3.470 -2.306 0.508
O11 1.414 2.512 1.644 1.428 1.505 0.316
C12 0.941 -0.094 0.331 -3.355 -3.582 -1.017
H13 1.491 -2.498 1.568 -1.984 1.514 -2.218
H14 -0.562 -0.734 1.490 -0.482 -1.141 1.184
H15 -0.574 -1.954 -1.449 -1.596 0.163 3.476
H16 -2.010 -2.254 -0.115 0.577 -0.464 0.459
H17 -2.731 -0.233 -1.576 2.758 -0.667 1.889
H18 -2.423 0.087 0.126 1.120 0.030 -0.488
H19 -1.434 1.731 -1.261 -8.753 12.556 -0.221
H20 -0.411 0.835 -2.093 0.907 -0.372 -1.691
H21 -0.381 1.626 0.933 0.558 -2.883 -1.908
H22 1.351 -0.398 -0.535 2.270 -1.067 -2.945
H23 1.595 -0.096 1.113 1.419 0.557 2.150

Bond to hydrogen, length, relaxed length, force on H away from its neighbour:
C2–H13 1.287 1.106 -3.072
C3–H14 1.074 1.098 0.586
C4–H15 1.297 1.092 -3.750
C4–H16 1.083 1.089 -0.112
C5–H17 1.288 1.089 -3.314
C5–H18 1.135 1.094 -1.026
C6–H19 0.859 1.089 15.287
C6–H20 1.036 1.092 1.953
C7–H21 1.241 1.090 -3.206
C12–H22 1.005 1.093 3.786
C12–H23 1.019 1.090 2.558

## N#C[C@@H]1N[C@@H]1CCO

Energy above the relaxed shape: 0.634 eV

atom x y z Fx Fy Fz
N1 1.422 -1.369 2.012 0.033 0.205 0.099
C2 1.193 -1.377 0.878 -0.496 -0.972 -1.738
C3 0.868 -1.451 -0.585 2.074 9.315 4.555
N4 1.639 -0.397 -1.393 -1.018 -0.829 -0.234
C5 0.242 -0.111 -1.066 0.604 -1.390 -0.185
C6 -0.120 1.033 -0.162 -0.002 -0.301 0.222
C7 -1.523 0.897 0.412 -0.024 -0.018 -0.001
O8 -1.712 -0.311 1.125 -0.031 0.041 -0.030
H9 0.684 -2.297 -0.977 -1.187 -5.844 -2.851
H10 2.246 0.174 -0.813 -0.012 -0.330 0.291
H11 -0.429 -0.272 -1.901 0.018 0.159 -0.108
H12 0.607 1.104 0.652 -0.013 0.001 -0.005
H13 -0.060 1.967 -0.727 0.030 -0.039 -0.057
H14 -2.254 0.876 -0.395 0.000 0.003 0.006
H15 -1.746 1.765 1.036 -0.005 0.004 0.016
H16 -1.083 -0.347 1.849 0.028 -0.004 0.020

Bond to hydrogen, length, relaxed length, force on H away from its neighbour:
C3–H9 0.950 1.079 6.608
N4–H10 1.015 1.015 -0.027
C5–H11 1.083 1.083 0.048
C6–H12 1.094 1.094 -0.012
C6–H13 1.093 1.093 -0.002
C7–H14 1.089 1.089 -0.005
C7–H15 1.092 1.092 0.013
O8–H16 0.960 0.960 0.034

## N[C@@H](CS)OC(F)(F)F

Energy above the relaxed shape: 0.276 eV

atom x y z Fx Fy Fz
N1 0.693 0.144 -1.358 0.736 3.500 -2.344
C2 -0.200 -0.084 -0.355 -2.510 -1.554 1.508
C3 -0.258 -1.592 0.012 0.881 0.927 -0.071
S4 1.365 -2.283 0.447 -0.021 0.014 0.132
O5 0.084 0.616 0.900 0.488 -0.287 0.297
C6 -0.546 1.760 1.060 0.224 0.629 0.575
F7 -1.872 1.610 1.166 -0.039 0.147 0.064
F8 -0.103 2.351 2.189 -0.388 -0.334 -1.000
F9 -0.348 2.603 0.019 -0.068 0.026 0.389
H10 0.645 1.184 -1.661 0.139 -2.467 0.544
H11 1.657 -0.029 -1.110 -0.063 -0.267 0.277
H12 -1.265 0.196 -0.601 1.232 -0.111 -0.236
H13 -0.635 -2.132 -0.836 -0.284 -0.202 -0.251
H14 -0.873 -1.749 0.878 -0.390 0.020 0.263
H15 1.744 -2.554 -0.800 0.066 -0.043 -0.147

Bond to hydrogen, length, relaxed length, force on H away from its neighbour:
N1–H10 1.084 1.009 -2.524
N1–H11 1.010 1.013 0.054
C2–H12 1.128 1.088 -1.139
C3–H13 1.074 1.087 0.400
C3–H14 1.074 1.087 0.433
S4–H15 1.331 1.337 0.165